**Tautomers, calculated (gas phase, 298.15 K, ±0.5 kcal/mol)**

tautomer A	tautomer B	ΔH (A to B) (kcal/mol)	ΔG (A to B) (kcal/mol)
O=C(NCCl)C1=CC=CC(=S)C1	O=C(NCCl)c1cccc(S)c1	-24.7	-24.7
OC(=NCCl)c1cccc(S)c1	O=C(NCCl)c1cccc(S)c1	-11.8	-12.0
OC(=NCCl)C1=CC=CC(=S)C1	O=C(NCCl)c1cccc(S)c1	-35.2	-35.4